Calculated conformers (isolated molecules, atoms numbered as in the SMILES, hydrogens last, from a machine-learned potential, ±0.1 kcal/mol):

CC(=O)[C@]1(C(N)=O)C[C@](/C(S)=N/O)(S(=O)(=O)CCOC#CS)[C@H]1Br:

conformer: shape | ΔE (kcal/mol)
1: C1-C2-C4-C5 91°; C2-C4-C5-N6 44°; C4-C5-N6-H28 171°; C8-C9-C10-S11 -12°; C9-C10-S11-H32 -176°; hydrogen bond N6-H···O3 2.27 Å | 0.00
2: C1-C2-C4-C5 86°; C2-C4-C5-N6 46°; C4-C5-N6-H28 9°; C8-C9-C10-S11 172°; C9-C10-S11-H32 1° | 0.57
3: C1-C2-C4-C5 -94°; C2-C4-C5-N6 -34°; C4-C5-N6-H28 -169°; C8-C9-C10-S11 -27°; C9-C10-S11-H32 178°; hydrogen bond N6-H···O3 2.24 Å | 0.64
4: C1-C2-C4-C5 -91°; C2-C4-C5-N6 -35°; C4-C5-N6-H28 -170°; C8-C9-C10-S11 160°; C9-C10-S11-H32 169°; hydrogen bond N6-H···O3 2.28 Å | 5.24

CC(=O)[C@]1(C(N)=O)C[C@](/C(S)=N/O)(S(=O)(=O)CCOC#CS)[C@@H]1Br:

1: C1-C2-C4-C5 -93°; C2-C4-C5-N6 -44°; C4-C5-N6-H28 2°; C8-C9-C10-S11 156°; C9-C10-S11-H32 9°; hydrogen bond N6-H···O3 2.14 Å | 0.00
2: C1-C2-C4-C5 -88°; C2-C4-C5-N6 -46°; C4-C5-N6-H28 -175°; C8-C9-C10-S11 144°; C9-C10-S11-H32 178°; hydrogen bond N6-H···O3 2.20 Å | 1.16
3: C1-C2-C4-C5 -84°; C2-C4-C5-N6 84°; C4-C5-N6-H28 11°; C8-C9-C10-S11 -56°; C9-C10-S11-H32 -9° | 2.41
4: C1-C2-C4-C5 -60°; C2-C4-C5-N6 -62°; C4-C5-N6-H28 -9°; C8-C9-C10-S11 -31°; C9-C10-S11-H32 172° | 3.53
5: C1-C2-C4-C5 -59°; C2-C4-C5-N6 -64°; C4-C5-N6-H28 -176°; C8-C9-C10-S11 157°; C9-C10-S11-H32 -180° | 3.66

CC(=O)[C@]1(C(N)=O)CCC[C@@H](C(C)C)CS1:

1: C1-C2-C4-C5 -40°; C2-C4-C5-N6 133°; C4-C5-N6-H20 177°; C10-C11-C12-C13 -169° | 0.00
2: C1-C2-C4-C5 44°; C2-C4-C5-N6 71°; C4-C5-N6-H20 177°; C10-C11-C12-C13 177° | 0.22
3: C1-C2-C4-C5 -56°; C2-C4-C5-N6 130°; C4-C5-N6-H20 -176°; C10-C11-C12-C13 -62° | 0.29
4: C1-C2-C4-C5 170°; C2-C4-C5-N6 82°; C4-C5-N6-H20 -164°; C10-C11-C12-C13 -72° | 1.52
5: C1-C2-C4-C5 171°; C2-C4-C5-N6 81°; C4-C5-N6-H20 -13°; C10-C11-C12-C13 59° | 1.76

CC(=O)[C@]1(C(N)=O)NC[C@@H]2CCCC[C@H]2N1:

1: C1-C2-C4-C5 81°; C2-C4-C5-N6 156°; C4-C5-N6-H20 -18°; C2 on C4 axial; C5 on C4 equatorial; C11 on C10 equatorial; C14 on C15 equatorial; C9 on C10 equatorial; N16 on C15 equatorial | 0.00
2: C1-C2-C4-C5 -80°; C2-C4-C5-N6 -127°; C4-C5-N6-H20 -171°; C2 on C4 axial; C5 on C4 equatorial; C11 on C10 equatorial; C14 on C15 equatorial; C9 on C10 equatorial; N16 on C15 equatorial | 0.05
3: C1-C2-C4-C5 81°; C2-C4-C5-N6 127°; C4-C5-N6-H20 172°; C2 on C4 axial; C5 on C4 equatorial; C11 on C10 equatorial; C14 on C15 equatorial; C9 on C10 equatorial; N16 on C15 equatorial | 0.13
4: C1-C2-C4-C5 -74°; C2-C4-C5-N6 -91°; C4-C5-N6-H20 173°; C2 on C4 axial; C5 on C4 equatorial; C11 on C10 equatorial; C14 on C15 equatorial; C9 on C10 equatorial; N16 on C15 equatorial | 0.78
5: C1-C2-C4-C5 -43°; C2-C4-C5-N6 -76°; C4-C5-N6-H20 -175°; hydrogen bond N16-H···O7 2.16 Å | 1.00